**Calculated conformers (isolated molecules, atoms numbered as in the SMILES, hydrogens last, ±0.1 kcal/mol)**

CS(=O)(=O)CNCO:

conformer,shape,ΔE (kcal/mol)
1,C1-S2-C5-N6 -54°; S2-C5-N6-C7 -63°; C5-N6-C7-O8 82°; N6-C7-O8-H17 -75°; hydrogen bond O8-H···O3 1.93 Å,0.00
2,C1-S2-C5-N6 176°; S2-C5-N6-C7 74°; C5-N6-C7-O8 -83°; N6-C7-O8-H17 66°; hydrogen bond O8-H···O3 1.95 Å,0.85
3,C1-S2-C5-N6 -56°; S2-C5-N6-C7 -81°; C5-N6-C7-O8 100°; N6-C7-O8-H17 -68°; hydrogen bond O8-H···O3 1.99 Å,2.23
4,C1-S2-C5-N6 -66°; S2-C5-N6-C7 177°; C5-N6-C7-O8 55°; N6-C7-O8-H17 74°,2.65
5,C1-S2-C5-N6 -66°; S2-C5-N6-C7 176°; C5-N6-C7-O8 -75°; N6-C7-O8-H17 -58°,3.30

NCCC(=O)Nc1cccc(C2CC2)c1:

conformer,shape,ΔE (kcal/mol)
1,H16-N1-C2-C3 -69°; N1-C2-C3-C4 -71°; C2-C3-C4-O5 -142°; C3-C4-N6-C7 180°; C4-N6-C7-C8 2°; hydrogen bond N6-H···N1 1.98 Å,0.00
2,H16-N1-C2-C3 -69°; N1-C2-C3-C4 -71°; C2-C3-C4-O5 -143°; C3-C4-N6-C7 179°; C4-N6-C7-C8 -177°; hydrogen bond N6-H···N1 1.98 Å,0.04
3,H16-N1-C2-C3 -68°; N1-C2-C3-C4 -71°; C2-C3-C4-O5 -143°; C3-C4-N6-C7 180°; C4-N6-C7-C8 -180°; hydrogen bond N6-H···N1 1.99 Å,0.06
4,H16-N1-C2-C3 -74°; N1-C2-C3-C4 65°; C2-C3-C4-O5 11°; C3-C4-N6-C7 -178°; C4-N6-C7-C8 179°,0.32
5,H16-N1-C2-C3 -170°; N1-C2-C3-C4 -65°; C2-C3-C4-O5 -9°; C3-C4-N6-C7 178°; C4-N6-C7-C8 1°,0.84

CC(C)(C)[C@H]1C=C(C=O)C1:

conformer,shape,ΔE (kcal/mol)
1,C1-C2-C5-C6 -48°; C6-C7-C8-O9 -178°,0.00
2,C1-C2-C5-C6 -48°; C6-C7-C8-O9 1°,2.10

C[Si](C)(C)NC(=O)c1nnon1:

conformer,shape,ΔE (kcal/mol)
1,C1-Si2-N5-C6 180°; Si2-N5-C6-O7 0°; N5-C6-C8-N9 180°,0.00
2,C1-Si2-N5-C6 36°; Si2-N5-C6-O7 -166°; N5-C6-C8-N9 36°,5.14

C=C(C)C/C(O)=C\C(F)F:

conformer,shape,ΔE (kcal/mol)
1,C1-C2-C4-C5 -109°; C2-C4-C5-O6 52°; C4-C5-O6-H18 -13°; C5-C7-C8-F9 -124°,0.00
2,C1-C2-C4-C5 -108°; C2-C4-C5-O6 52°; C4-C5-O6-H18 -12°; C5-C7-C8-F9 -58°,0.32
3,C1-C2-C4-C5 -12°; C2-C4-C5-O6 -89°; C4-C5-O6-H18 177°; C5-C7-C8-F9 -126°,0.95

CP(C)[C@H]1CCC[C@H]2NCS[C@H]2[C@@H]1B(O)O:

conformer,shape,ΔE (kcal/mol)
1,C1-P2-C4-C5 -52°; C12-C13-B14-O15 -58°; C13-B14-O15-H36 179°; C13-B14-O16-H37 -3°,0.00
2,C1-P2-C4-C5 -42°; C12-C13-B14-O15 -63°; C13-B14-O15-H36 180°; C13-B14-O16-H37 1°,0.43
3,C1-P2-C4-C5 50°; C12-C13-B14-O15 -93°; C13-B14-O15-H36 -19°; C13-B14-O16-H37 -174°,3.04
4,C1-P2-C4-C5 -58°; C12-C13-B14-O15 118°; C13-B14-O15-H36 -5°; C13-B14-O16-H37 -6°,4.02
5,C1-P2-C4-C5 70°; C12-C13-B14-O15 -71°; C13-B14-O15-H36 175°; C13-B14-O16-H37 -176°,5.35